# Enthalpies of isomers (computed, gas phase, 298.15 K)

## C9H9NO (±0.5 kcal/mol)

isomer: ΔH relative to the lowest isomer listed (kcal/mol)
O=CC/C=C/c1ccncc1: 0.0
N#CCC/C=C/c1ccco1: 7.5

## C6H3N7O (±0.2 kcal/mol)

N#Cn1cnnc1/N=C/c1ncno1: 0.0
N#Cn1cnnc1/N=C\c1ncno1: 5.2

## C5H5ClF3NO (±0.2 kcal/mol)

O=C1N[C@H](CCl)[C@H]1C(F)(F)F: 0.0
O=C1N[C@H](CCl)[C@@H]1C(F)(F)F: 1.3

## C16H25BrN4O3 (±0.3 kcal/mol)

CC1(N(C(=O)CBr)[C@H](CN[C@H]2CCCOC2)c2cnc[nH]2)COC1: 0.0
CC1(N(C(=O)CBr)[C@H](CN[C@@H]2CCCOC2)c2cnc[nH]2)COC1: 1.7

## C11H21N (±0.2 kcal/mol)

CN(C)C1C[C@H]2CCCC[C@@H]2C1: 0.0
CN(C)[C@H]1C[C@@H]2CCCC[C@@H]2C1: 0.7
CN(C)[C@@H]1C[C@@H]2CCCC[C@@H]2C1: 0.7

## C12H18FN3O3 (±0.3 kcal/mol)

C[C@H]1CC[C@H](Cc2nnno2)[C@@H](C(=O)O)CC[C@@H]1F: 0.0
C[C@H]1CC[C@H](Cc2nnno2)[C@H](C(=O)O)CC[C@@H]1F: 0.1
C[C@H]1CC[C@H](Cc2nnno2)[C@@H](C(=O)O)CC[C@H]1F: 0.9
C[C@H]1CC[C@H](Cc2nnno2)[C@H](C(=O)O)CC[C@H]1F: 0.9